**Proton affinity by substituent (calculated, gas phase, 298.15 K, ±0.6 kcal/mol)**

| substituent | molecule | product | proton affinity (kcal/mol) |
| --- | --- | --- | --- |
| chloro | Clc1ncccc1-c1ccccc1 | Clc1[nH+]cccc1-c1ccccc1 | 220.6 |
| methylthio | CSc1ncccc1-c1ccccc1 | CSc1[nH+]cccc1-c1ccccc1 | 227.3 |
| nitro | O=[N+]([O-])c1ncccc1-c1ccccc1 | O=[N+]([O-])c1[nH+]cccc1-c1ccccc1 | 212.3 |
| aminomethyl | NCc1ncccc1-c1ccccc1 | NCc1[nH+]cccc1-c1ccccc1 | 237.8 |
| fluoro | Fc1ncccc1-c1ccccc1 | Fc1[nH+]cccc1-c1ccccc1 | 216.4 |
| ethynyl | C#Cc1ncccc1-c1ccccc1 | C#Cc1[nH+]cccc1-c1ccccc1 | 227.0 |
| trifluoromethyl | FC(F)(F)c1ncccc1-c1ccccc1 | FC(F)(F)c1[nH+]cccc1-c1ccccc1 | 218.6 |
| amino | Nc1ncccc1-c1ccccc1 | Nc1[nH+]cccc1-c1ccccc1 | 230.3 |
| methyl | Cc1ncccc1-c1ccccc1 | Cc1[nH+]cccc1-c1ccccc1 | 230.1 |
| hydroxy | Oc1ncccc1-c1ccccc1 | Oc1[nH+]cccc1-c1ccccc1 | 225.3 |
| methylsulfonyl | CS(=O)(=O)c1ncccc1-c1ccccc1 | CS(=O)(=O)c1[nH+]cccc1-c1ccccc1 | 222.2 |
| ethyl | CCc1ncccc1-c1ccccc1 | CCc1[nH+]cccc1-c1ccccc1 | 231.0 |
| tert-butyl | CC(C)(C)c1ncccc1-c1ccccc1 | CC(C)(C)c1[nH+]cccc1-c1ccccc1 | 233.6 |
| phenyl | c1ccc(-c2cccnc2-c2ccccc2)cc1 | c1ccc(-c2ccc[nH+]c2-c2ccccc2)cc1 | 232.4 |
| methoxycarbonyl | COC(=O)c1ncccc1-c1ccccc1 | COC(=O)c1[nH+]cccc1-c1ccccc1 | 229.0 |
| acetamido | CC(=O)Nc1ncccc1-c1ccccc1 | CC(=O)Nc1[nH+]cccc1-c1ccccc1 | 238.2 |
| formyl | O=Cc1ncccc1-c1ccccc1 | O=Cc1[nH+]cccc1-c1ccccc1 | 224.9 |
| bromo | Brc1ncccc1-c1ccccc1 | Brc1[nH+]cccc1-c1ccccc1 | 221.1 |
| mercapto | Sc1ncccc1-c1ccccc1 | Sc1[nH+]cccc1-c1ccccc1 | 224.9 |
| acetyl | CC(=O)c1ncccc1-c1ccccc1 | CC(=O)c1[nH+]cccc1-c1ccccc1 | 228.0 |
| H | c1ccc(-c2cccnc2)cc1 | c1ccc(-c2ccc[nH+]c2)cc1 | 226.5 |
| acetoxy | CC(=O)Oc1ncccc1-c1ccccc1 | CC(=O)Oc1[nH+]cccc1-c1ccccc1 | 226.7 |
| carbamoyl | NC(=O)c1ncccc1-c1ccccc1 | NC(=O)c1[nH+]cccc1-c1ccccc1 | 229.3 |
| methoxy | COc1ncccc1-c1ccccc1 | COc1[nH+]cccc1-c1ccccc1 | 223.7 |
| vinyl | C=Cc1ncccc1-c1ccccc1 | C=Cc1[nH+]cccc1-c1ccccc1 | 229.7 |
| isopropyl | CC(C)c1ncccc1-c1ccccc1 | CC(C)c1[nH+]cccc1-c1ccccc1 | 231.6 |
| cyclopropyl | c1ccc(-c2cccnc2C2CC2)cc1 | c1ccc(-c2ccc[nH+]c2C2CC2)cc1 | 230.1 |
| carboxy | O=C(O)c1ncccc1-c1ccccc1 | O=C(O)c1[nH+]cccc1-c1ccccc1 | 223.1 |
| dimethylamino | CN(C)c1ncccc1-c1ccccc1 | CN(C)c1[nH+]cccc1-c1ccccc1 | 233.9 |
| hydroxymethyl | OCc1ncccc1-c1ccccc1 | OCc1[nH+]cccc1-c1ccccc1 | 231.5 |
| cyano | N#Cc1ncccc1-c1ccccc1 | N#Cc1[nH+]cccc1-c1ccccc1 | 214.5 |